Computed heats of reaction (gas phase, 298.15 K, machine-learned potential, ±1.1 kcal/mol)

reaction	type	reaction enthalpy (kcal/mol)	Gibbs energy of reaction (kcal/mol)
Cc1cncc(CC(=O)c2cccc3c2CCSCC3)n1 + ClCl → Cc1cncc(CC(=O)c2ccc(Cl)c3c2CCSCC3)n1 + Cl	chlorination of the aromatic ring	-27.2	-26.9
Cc1cncc(CC(=O)c2cccc3c2CCSCC3)n1 + ClCl → Cc1cncc(CC(=O)c2cc(Cl)cc3c2CCSCC3)n1 + Cl	chlorination of the aromatic ring	-29.2	-28.7
Cc1cncc(CC(=O)c2cccc3c2CCSCC3)n1 + ClCl → Cc1cncc(C(Cl)C(=O)c2cccc3c2CCSCC3)n1 + Cl	chlorination of a saturated carbon	-25.3	-24.8
Cc1cncc(CC(=O)c2cccc3c2CCSCC3)n1 + ClCl → Cc1cncc(CC(=O)c2cccc3c2C(Cl)CSCC3)n1 + Cl	chlorination of a saturated carbon	-26.6	-25.9
Cc1cncc(CC(=O)c2cccc3c2CCSCC3)n1 + [H][H] → Cc1cncc(CC(O)c2cccc3c2CCSCC3)n1	hydrogenation of the C=O bond	-15.5	-6.5
Cc1cncc(CC(=O)c2cccc3c2CCSCC3)n1 + C#N → Cc1cncc(CC(O)(C#N)c2cccc3c2CCSCC3)n1	addition of hydrogen cyanide to the carbonyl group	-8.3	3.1
Cc1cncc2cc(C(O)C(O)S(N)(=O)=O)cc(NC(F)F)c12 → Cc1cncc2cc(C(=O)C(O)S(N)(=O)=O)cc(NC(F)F)c12 + [H][H]	loss of hydrogen from the alcohol	15.5	7.1
Cc1cncc2cc(C(O)C(O)S(N)(=O)=O)cc(NC(F)F)c12 → Cc1cncc2cc(C(O)C(=O)S(N)(=O)=O)cc(NC(F)F)c12 + [H][H]	loss of hydrogen from the alcohol	26.0	16.7
Cc1cncc2cc(C(O)C(O)S(N)(=O)=O)cc(NC(F)F)c12 + ClCl → Cc1cncc2cc(C(O)C(O)(Cl)S(N)(=O)=O)cc(NC(F)F)c12 + Cl	chlorination of a saturated carbon	-28.6	-27.4
Cc1cncc2cc(C(O)C(O)S(N)(=O)=O)cc(NC(F)F)c12 → Cc1cncc2cc(C(O)=CS(N)(=O)=O)cc(NC(F)F)c12 + O	loss of water	2.4	-9.3
Cc1cncc2cc(C(O)C(O)S(N)(=O)=O)cc(NC(F)F)c12 + O[N+](=O)[O-] → Cc1cnc([N+](=O)[O-])c2cc(C(O)C(O)S(N)(=O)=O)cc(NC(F)F)c12 + O	nitration of the aromatic ring with nitric acid	-23.0	-21.7
Cc1cncc2cc(C(O)C(O)S(N)(=O)=O)cc(NC(F)F)c12 + ClCl → Cc1cncc2cc(C(O)C(O)S(N)(=O)=O)cc(NC(F)(F)Cl)c12 + Cl	chlorination of a saturated carbon	-23.6	-22.3
Cc1cncc2cc(C(O)C(O)S(N)(=O)=O)cc(NC(F)F)c12 + ClCl → Cc1cncc2cc(C(O)C(O)S(N)(=O)=O)c(Cl)c(NC(F)F)c12 + Cl	chlorination of the aromatic ring	-25.7	-24.5
Cc1cncc2cc(C(O)C(O)S(N)(=O)=O)cc(NC(F)F)c12 + C → CC(O)S(N)(=O)=O + Cc1cncc2cc(CO)cc(NC(F)F)c12	exchange of groups with methane	7.0	3.0
Cc1cnccc1C=Nc1cnc(CCO)c(F)c1 + ClCl → OCCc1ncc(N=Cc2ccncc2CCl)cc1F + Cl	chlorination of a saturated carbon	-26.5	-25.5
Cc1cnccc1C=Nc1cnc(CCO)c(F)c1 + C → CCO + Cc1cnccc1C=Nc1cnc(C)c(F)c1	exchange of groups with methane	4.8	1.3
Cc1cnccc1C=Nc1cnc(CCO)c(F)c1 + ClCl → Cc1cnccc1C=Nc1cc(F)c(CCO)nc1Cl + Cl	chlorination of the aromatic ring	-28.4	-27.6
Cc1cnccc1C=Nc1cnc(CCO)c(F)c1 + O[N+](=O)[O-] → Cc1cnc([N+](=O)[O-])cc1C=Nc1cnc(CCO)c(F)c1 + O	nitration of the aromatic ring with nitric acid	-28.0	-26.4
Cc1cnccc1C=Nc1cnc(CCO)c(F)c1 + C → CCc1ncc(N=Cc2ccncc2C)cc1F + CO	exchange of groups with methane	8.2	5.6
Cc1cnccc1C=Nc1cnc(CCO)c(F)c1 + O[N+](=O)[O-] → Cc1cnccc1C=Nc1cc(F)c(CCO)nc1[N+](=O)[O-] + O	nitration of the aromatic ring with nitric acid	-24.9	-23.3
Cc1cnccc1C=Nc1cnc(CCO)c(F)c1 + ClCl → Cc1cnccc1C=Nc1cnc(C(Cl)CO)c(F)c1 + Cl	chlorination of a saturated carbon	-27.7	-26.9
Cc1cnccc1C=Nc1cnc(CCO)c(F)c1 → C=Cc1ncc(N=Cc2ccncc2C)cc1F + O	loss of water	9.2	-2.4